## Reaction thermochemistry, calculated (gas phase, 298.15 K, from a machine-learned potential, ±4 kJ/mol)

reaction: type; ΔH (kJ/mol)
- CS(=O)(=O)c1cc(-c2ccccc2)on1 + chlorine, ClCl -> CS(=O)(=O)c1noc(-c2ccccc2)c1Cl + hydrogen chloride, Cl: chlorination of the aromatic ring; -93.5
- CS(=O)(=O)c1cc(-c2ccccc2)on1 + chlorine, ClCl -> CS(=O)(=O)c1cc(-c2ccc(Cl)cc2)on1 + hydrogen chloride, Cl: chlorination of the aromatic ring; -120.6